Calculated conformers (gas phase, atoms numbered as in the SMILES, hydrogens last, machine-learned potential, ±0.4 kJ/mol):

N#Cc1cccc(S(=O)(=O)NCO)c1:

conformer  shape                                                                                                              energy above the lowest (kJ/mol)
1          C6-C7-S8-O9 39°; C7-S8-N11-C12 -92°; S8-N11-C12-O13 -73°; N11-C12-O13-H21 65°; hydrogen bond O13-H···O10 2.20 Å    0.0
2          C6-C7-S8-O9 137°; C7-S8-N11-C12 91°; S8-N11-C12-O13 73°; N11-C12-O13-H21 -65°; hydrogen bond O13-H···O10 2.20 Å    0.2
3          C6-C7-S8-O9 11°; C7-S8-N11-C12 92°; S8-N11-C12-O13 73°; N11-C12-O13-H21 -64°; hydrogen bond O13-H···O9 2.19 Å      0.2
4          C6-C7-S8-O9 21°; C7-S8-N11-C12 118°; S8-N11-C12-O13 -70°; N11-C12-O13-H21 80°; hydrogen bond O13-H···O10 2.30 Å    11.6
5          C6-C7-S8-O9 -165°; C7-S8-N11-C12 120°; S8-N11-C12-O13 -71°; N11-C12-O13-H21 79°; hydrogen bond O13-H···O10 2.26 Å  11.7

N#Cc1cccc(S(=O)(=O)NCS)c1:

conformer  shape                                                                             energy above the lowest (kJ/mol)
1          C6-C7-S8-O9 -21°; C7-S8-N11-C12 -64°; S8-N11-C12-S13 -174°; N11-C12-S13-H21 65°   0.0
2          C6-C7-S8-O9 -158°; C7-S8-N11-C12 -64°; S8-N11-C12-S13 -170°; N11-C12-S13-H21 66°  0.1
3          C6-C7-S8-O9 -169°; C7-S8-N11-C12 86°; S8-N11-C12-S13 179°; N11-C12-S13-H21 65°    3.1
4          C6-C7-S8-O9 170°; C7-S8-N11-C12 -85°; S8-N11-C12-S13 -180°; N11-C12-S13-H21 88°   7.1
5          C6-C7-S8-O9 -6°; C7-S8-N11-C12 -85°; S8-N11-C12-S13 179°; N11-C12-S13-H21 87°     7.6

NC(=O)CNS(=O)(=O)c1cccc(C(=O)O)c1:

conformer  shape                                                                                                                        energy above the lowest (kJ/mol)
1          H18-N1-C2-O3 177°; N1-C2-C4-N5 168°; C2-C4-N5-S6 150°; C4-N5-S6-O7 -178°; N5-S6-C9-C10 -82°; hydrogen bond N5-H···O3 2.11 Å  0.0
2          H18-N1-C2-O3 166°; N1-C2-C4-N5 8°; C2-C4-N5-S6 94°; C4-N5-S6-O7 177°; N5-S6-C9-C10 85°                                       1.1
3          H18-N1-C2-O3 -6°; N1-C2-C4-N5 41°; C2-C4-N5-S6 -94°; C4-N5-S6-O7 166°; N5-S6-C9-C10 -77°; hydrogen bond N1-H···O8 2.04 Å     1.2
4          H18-N1-C2-O3 -7°; N1-C2-C4-N5 39°; C2-C4-N5-S6 -94°; C4-N5-S6-O7 168°; N5-S6-C9-C10 114°; hydrogen bond N1-H···O8 2.05 Å     2.2